**Conformers, computed (isolated molecules, atoms numbered as in the SMILES, hydrogens last, machine-learned potential, ±0.1 kcal/mol)**

**FC(F)(F)O[C@@H]1NC[C@H]2NCC[C@H]2N1**

{"conformer": "1", "shape": "F1-C2-O5-C6 -178°; C2-O5-C6-N7 -138°; O5 on C6 axial; N10 on C9 axial; C12 on C13 equatorial", "delta_e_kcal_per_mol": 0.00}
{"conformer": "2", "shape": "F1-C2-O5-C6 172°; C2-O5-C6-N7 -94°", "delta_e_kcal_per_mol": 1.04}
{"conformer": "3", "shape": "F1-C2-O5-C6 -172°; C2-O5-C6-N7 -145°", "delta_e_kcal_per_mol": 1.98}

**FC(F)(F)O[C@@H]1NCC[C@H]1Cc1nnn[nH]1**

{"conformer": "1", "shape": "F1-C2-O5-C6 -174°; C2-O5-C6-N7 -147°; C9-C10-C11-C12 53°; C10-C11-C12-N13 -158°; hydrogen bond N16-H···N7 2.00 Å", "delta_e_kcal_per_mol": 0.00}
{"conformer": "2", "shape": "F1-C2-O5-C6 -57°; C2-O5-C6-N7 -149°; C9-C10-C11-C12 -179°; C10-C11-C12-N13 -93°", "delta_e_kcal_per_mol": 2.42}
{"conformer": "3", "shape": "F1-C2-O5-C6 -55°; C2-O5-C6-N7 -145°; C9-C10-C11-C12 -66°; C10-C11-C12-N13 -33°", "delta_e_kcal_per_mol": 3.04}
{"conformer": "4", "shape": "F1-C2-O5-C6 -84°; C2-O5-C6-N7 -174°; C9-C10-C11-C12 -178°; C10-C11-C12-N13 -83°", "delta_e_kcal_per_mol": 3.74}

**FC(F)(F)OC1NCCCCN1**

{"conformer": "1", "shape": "F1-C2-O5-C6 -175°; C2-O5-C6-N7 100°", "delta_e_kcal_per_mol": 0.00}
{"conformer": "2", "shape": "F1-C2-O5-C6 59°; C2-O5-C6-N7 -79°", "delta_e_kcal_per_mol": 2.80}
{"conformer": "3", "shape": "F1-C2-O5-C6 -60°; C2-O5-C6-N7 -136°", "delta_e_kcal_per_mol": 3.78}
{"conformer": "4", "shape": "F1-C2-O5-C6 59°; C2-O5-C6-N7 90°", "delta_e_kcal_per_mol": 4.25}

**FC(F)(F)O[C@@H]1NCCS1**

{"conformer": "1", "shape": "F1-C2-O5-C6 -174°; C2-O5-C6-N7 -150°", "delta_e_kcal_per_mol": 0.00}
{"conformer": "2", "shape": "F1-C2-O5-C6 66°; C2-O5-C6-N7 -148°", "delta_e_kcal_per_mol": 1.09}
{"conformer": "3", "shape": "F1-C2-O5-C6 -54°; C2-O5-C6-N7 -145°", "delta_e_kcal_per_mol": 1.87}
{"conformer": "4", "shape": "F1-C2-O5-C6 -56°; C2-O5-C6-N7 -148°", "delta_e_kcal_per_mol": 2.15}
{"conformer": "5", "shape": "F1-C2-O5-C6 55°; C2-O5-C6-N7 46°", "delta_e_kcal_per_mol": 3.18}

**FC(F)(F)O[C@@H]1O[C@@H]2CC[C@H](Oc3cn[nH]c3)[C@@]23CCCCC[C@@H]13**

{"conformer": "1", "shape": "F1-C2-O5-C6 -48°; C2-O5-C6-O7 -69°; C10-C11-O12-C13 78°; C11-O12-C13-C14 2°", "delta_e_kcal_per_mol": 0.00}
{"conformer": "2", "shape": "F1-C2-O5-C6 -56°; C2-O5-C6-O7 -141°; C10-C11-O12-C13 65°; C11-O12-C13-C14 52°", "delta_e_kcal_per_mol": 1.63}
{"conformer": "3", "shape": "F1-C2-O5-C6 -66°; C2-O5-C6-O7 -94°; C10-C11-O12-C13 78°; C11-O12-C13-C14 180°", "delta_e_kcal_per_mol": 3.31}
{"conformer": "4", "shape": "F1-C2-O5-C6 55°; C2-O5-C6-O7 -91°; C10-C11-O12-C13 77°; C11-O12-C13-C14 4°", "delta_e_kcal_per_mol": 3.70}
{"conformer": "5", "shape": "F1-C2-O5-C6 -63°; C2-O5-C6-O7 -84°; C10-C11-O12-C13 73°; C11-O12-C13-C14 8°", "delta_e_kcal_per_mol": 4.29}

**FC(F)(F)O[C@@H]1O[C@@H]2CC[C@H](Oc3cn[nH]c3)[C@@]23CCCCC[C@H]13**

{"conformer": "1", "shape": "F1-C2-O5-C6 57°; C2-O5-C6-O7 -89°; C10-C11-O12-C13 74°; C11-O12-C13-C14 13°", "delta_e_kcal_per_mol": 0.00}
{"conformer": "2", "shape": "F1-C2-O5-C6 54°; C2-O5-C6-O7 -91°; C10-C11-O12-C13 77°; C11-O12-C13-C14 179°", "delta_e_kcal_per_mol": 0.04}
{"conformer": "3", "shape": "F1-C2-O5-C6 55°; C2-O5-C6-O7 -92°; C10-C11-O12-C13 79°; C11-O12-C13-C14 1°", "delta_e_kcal_per_mol": 0.10}
{"conformer": "4", "shape": "F1-C2-O5-C6 -59°; C2-O5-C6-O7 -85°; C10-C11-O12-C13 79°; C11-O12-C13-C14 -177°", "delta_e_kcal_per_mol": 0.19}